Calculated enthalpies of homolysis of Nc1ccc(F)cn1 (gas phase, 298.15 K, ±1.9 kJ/mol)

bond: radicals formed | enthalpy of homolysis (kJ/mol)
C-F: Nc1cc[c]cn1 + [F] (fluorine atom) | 525.1
C-H: Nc1c[c]c(F)cn1 + [H] (hydrogen atom) | 479.4
C-H: Nc1[c]cc(F)cn1 + [H] (hydrogen atom) | 472.1
C-H: Nc1ccc(F)[c]n1 + [H] (hydrogen atom) | 454.1
C-N: [NH2] (amino radical) + Fc1cc[c]nc1 | 438.8
N-H: [NH]c1ccc(F)cn1 + [H] (hydrogen atom) | 392.5